Computed bond strengths (isolated molecules, 298.15 K, some bonds left out, machine-learned potential, ±0.02 eV)

NC(=O)C1CCSCN1:

bond	radicals formed	bond dissociation enthalpy (eV)
C-N	amino radical, [NH2] + O=[C]C1CCSCN1	4.415
C-C	N[C]=O + [CH]1CCSCN1	3.649
N-H	[NH]C(=O)C1CCSCN1 + hydrogen atom, [H]	5.009
C-H	NC(=O)C1[CH]CSCN1 + hydrogen atom, [H]	4.326
C-H	NC(=O)C1C[CH]SCN1 + hydrogen atom, [H]	4.058
C-H	NC(=O)C1CCS[CH]N1 + hydrogen atom, [H]	3.968
N-H	NC(=O)C1CCSC[N]1 + hydrogen atom, [H]	4.084

COCC(=O)NCF:

bond	radicals formed	bond dissociation enthalpy (eV)
C-O	methyl radical, [CH3] + [O]CC(=O)NCF	3.645
C-O	methoxy radical, C[O] + [CH2]C(=O)NCF	3.590
C-C	[CH2]OC + O=[C]NCF	3.729
C-N	COC[C]=O + [NH]CF	4.248
C-N	COCC([NH])=O + [CH2]F	4.523
C-F	[CH2]NC(=O)COC + fluorine atom, [F]	4.719
C-H	[CH2]OCC(=O)NCF + hydrogen atom, [H]	4.222
C-H	CO[CH]C(=O)NCF + hydrogen atom, [H]	3.839
N-H	COCC(=O)[N]CF + hydrogen atom, [H]	4.901
C-H	COCC(=O)N[CH]F + hydrogen atom, [H]	4.279

OCC(COC(F)(F)F)C(F)(F)F:

bond	radicals formed	bond dissociation enthalpy (eV)
C-O	hydroxyl radical, [OH] + [CH2]C(COC(F)(F)F)C(F)(F)F	4.094
C-C	[CH2]O + FC(F)(F)[CH]COC(F)(F)F	3.859
C-C	OC[CH]C(F)(F)F + [CH2]OC(F)(F)F	3.954
C-O	[CH2]C(CO)C(F)(F)F + [O]C(F)(F)F	4.236
C-O	[O]CC(CO)C(F)(F)F + F[C](F)F	4.514
C-F	OCC(CO[C](F)F)C(F)(F)F + fluorine atom, [F]	5.556
C-C	OC[CH]COC(F)(F)F + F[C](F)F	4.273
C-F	OCC(COC(F)(F)F)[C](F)F + fluorine atom, [F]	5.494
O-H	[O]CC(COC(F)(F)F)C(F)(F)F + hydrogen atom, [H]	4.605
C-H	O[CH]C(COC(F)(F)F)C(F)(F)F + hydrogen atom, [H]	4.157
C-H	OC[C](COC(F)(F)F)C(F)(F)F + hydrogen atom, [H]	4.420
C-H	OCC([CH]OC(F)(F)F)C(F)(F)F + hydrogen atom, [H]	4.337

C=CSC(Br)C=C:

bond	radicals formed	bond dissociation enthalpy (eV)
C-S	vinyl radical, [CH]=C + C=CC([S])Br	3.702
C-S	C=C[S] + C=C[CH]Br	2.238
C-Br	C=C[CH]SC=C + bromine atom, [Br]	2.195
C-C	C=CS[CH]Br + vinyl radical, [CH]=C	4.051
C-H	[CH]=CSC(Br)C=C + hydrogen atom, [H]	4.828
C-H	C=[C]SC(Br)C=C + hydrogen atom, [H]	4.509
C-H	C=CS[C](Br)C=C + hydrogen atom, [H]	3.558
C-H	C=[C]C(Br)SC=C + hydrogen atom, [H]	4.647
C-H	[CH]=CC(Br)SC=C + hydrogen atom, [H]	4.846

CSCC(O)CC(C)=O:

bond	radicals formed	bond dissociation enthalpy (eV)
C-S	methyl radical, [CH3] + CC(=O)CC(O)C[S]	3.183
C-S	C[S] + [CH2]C(O)CC(C)=O	3.224
C-C	[CH2]SC + CC(=O)C[CH]O	3.434
C-O	CSC[CH]CC(C)=O + hydroxyl radical, [OH]	4.154
C-C	CSC[CH]O + [CH2]C(C)=O	3.504
C-C	[CH2]C(O)CSC + acetyl radical, C[C]=O	3.703
C-C	CSCC(O)C[C]=O + methyl radical, [CH3]	3.712
C-H	[CH2]SCC(O)CC(C)=O + hydrogen atom, [H]	4.057
C-H	CS[CH]C(O)CC(C)=O + hydrogen atom, [H]	4.089
C-H	CSC[C](O)CC(C)=O + hydrogen atom, [H]	3.979
O-H	CSCC([O])CC(C)=O + hydrogen atom, [H]	4.635
C-H	CSCC(O)[CH]C(C)=O + hydrogen atom, [H]	4.040
C-H	[CH2]C(=O)CC(O)CSC + hydrogen atom, [H]	4.180

C#CCNC(=O)NCOC(C)=O:

bond	radicals formed	bond dissociation enthalpy (eV)
C-C	[C]#C + [CH2]NC(=O)NCOC(C)=O	5.061
C-N	C#C[CH2] + CC(=O)OCNC([NH])=O	3.415
C-N	C#CC[NH] + CC(=O)OCN[C]=O	4.142
C-N	C#CCN[C]=O + CC(=O)OC[NH]	4.221
C-N	C#CCNC([NH])=O + [CH2]OC(C)=O	4.132
C-O	C#CCNC(=O)N[CH2] + CC([O])=O	3.784
C-O	C#CCNC(=O)NC[O] + acetyl radical, C[C]=O	4.390
C-C	C#CCNC(=O)NCO[C]=O + methyl radical, [CH3]	4.118
C-H	[C]#CCNC(=O)NCOC(C)=O + hydrogen atom, [H]	5.787
C-H	C#C[CH]NC(=O)NCOC(C)=O + hydrogen atom, [H]	3.564
N-H	C#CC[N]C(=O)NCOC(C)=O + hydrogen atom, [H]	4.509
N-H	C#CCNC(=O)[N]COC(C)=O + hydrogen atom, [H]	4.601
C-H	C#CCNC(=O)N[CH]OC(C)=O + hydrogen atom, [H]	4.306
C-H	C#CCNC(=O)NCOC([CH2])=O + hydrogen atom, [H]	4.271

N#Cc1ccc(C(F)(F)F)s1:

bond	radicals formed	bond dissociation enthalpy (eV)
C-C	[C]#N + FC(F)(F)c1cc[c]s1	5.874
C-C	N#Cc1cc[c]s1 + F[C](F)F	4.840
C-F	N#Cc1ccc([C](F)F)s1 + fluorine atom, [F]	4.976
C-H	N#Cc1[c]cc(C(F)(F)F)s1 + hydrogen atom, [H]	5.110
C-H	N#Cc1c[c]c(C(F)(F)F)s1 + hydrogen atom, [H]	5.110

O=S(=O)(C#Cc1cnc2c(c1)CC2)NC1CC2CCCCC21:

bond	radicals formed	bond dissociation enthalpy (eV)
C-S	O=[S](=O)NC1CC2CCCCC21 + [C]#Cc1cnc2c(c1)CC2	4.223
C-C	[C]#CS(=O)(=O)NC1CC2CCCCC21 + [c]1cnc2c(c1)CC2	6.177
N-S	O=[S](=O)C#Cc1cnc2c(c1)CC2 + [NH]C1CC2CCCCC12	3.388
C-N	[NH]S(=O)(=O)C#Cc1cnc2c(c1)CC2 + [CH]1CC2CCCCC12	4.175
C-H	O=S(=O)(C#Cc1[c]nc2c(c1)CC2)NC1CC2CCCCC21 + hydrogen atom, [H]	4.716
C-H	O=S(=O)(C#Cc1[c]c2c(nc1)CC2)NC1CC2CCCCC21 + hydrogen atom, [H]	4.890
C-H	O=S(=O)(C#Cc1cnc2c(c1)[CH]C2)NC1CC2CCCCC21 + hydrogen atom, [H]	4.040
C-H	O=S(=O)(C#Cc1cnc2c(c1)C[CH]2)NC1CC2CCCCC21 + hydrogen atom, [H]	4.012
N-H	O=S(=O)(C#Cc1cnc2c(c1)CC2)[N]C1CC2CCCCC21 + hydrogen atom, [H]	4.458
C-H	O=S(=O)(C#Cc1cnc2c(c1)CC2)N[C]1CC2CCCCC12 + hydrogen atom, [H]	4.251
C-H	O=S(=O)(C#Cc1cnc2c(c1)CC2)NC1[CH]C2CCCCC21 + hydrogen atom, [H]	4.411
C-H	O=S(=O)(C#Cc1cnc2c(c1)CC2)NC1C[C]2CCCCC21 + hydrogen atom, [H]	4.290
C-H	O=S(=O)(C#Cc1cnc2c(c1)CC2)NC1CC2[CH]CCCC21 + hydrogen atom, [H]	4.207
C-H	O=S(=O)(C#Cc1cnc2c(c1)CC2)NC1CC2C[CH]CCC21 + hydrogen atom, [H]	4.287
C-H	O=S(=O)(C#Cc1cnc2c(c1)CC2)NC1CC2CC[CH]CC21 + hydrogen atom, [H]	4.324
C-H	O=S(=O)(C#Cc1cnc2c(c1)CC2)NC1CC2CCC[CH]C21 + hydrogen atom, [H]	4.176
C-H	O=S(=O)(C#Cc1cnc2c(c1)CC2)NC1CC2CCCC[C]21 + hydrogen atom, [H]	4.356